Reaction thermochemistry, computed (gas phase, 298.15 K, from a machine-learned potential, ±0.6 kcal/mol):

reaction	type	heat of reaction (kcal/mol)	ΔG (kcal/mol)
CC(=O)CB(O)O + O ⇌ CC(O)(O)CB(O)O	hydration of the carbonyl group	-3.7	8.5
CC(=O)CB(O)O + C#N ⇌ CC(O)(C#N)CB(O)O	addition of hydrogen cyanide to the carbonyl group	-7.5	4.0
CC(=O)CC(=O)C#N + CN ⇌ CN=C(C#N)CC(C)=O + O	imine formation with methylamine	-9.1	-7.8
CC(=O)CC(=O)C#N + NO ⇌ CC(CC(=O)C#N)=NO + O	oxime formation	-11.8	-10.3